**Computed conformers of CC[C@H]1CC[C@H](F)[C@H](Cc2ccccc2)C1 (gas phase, atoms numbered as in the SMILES, hydrogens last, from a machine-learned potential, ±0.004 eV)**

conformer: shape | relative energy (eV)
1: C1-C2-C3-C4 174°; C6-C8-C9-C10 174°; C8-C9-C10-C11 -73°; C2 on C3 equatorial; F7 on C6 equatorial; C9 on C8 axial | 0.000
2: C1-C2-C3-C4 -64°; C6-C8-C9-C10 176°; C8-C9-C10-C11 103°; C2 on C3 equatorial; F7 on C6 equatorial; C9 on C8 axial | 0.052
3: C1-C2-C3-C4 174°; C6-C8-C9-C10 83°; C8-C9-C10-C11 72°; C2 on C3 equatorial; F7 on C6 equatorial; C9 on C8 axial | 0.129
4: C1-C2-C3-C4 173°; C6-C8-C9-C10 -68°; C8-C9-C10-C11 -90°; C2 on C3 equatorial; F7 on C6 equatorial; C9 on C8 axial | 0.145